Geometry (computed, gas phase, Å, at the energy minimum)

19
C6H11NS
H -0.481 0.754 2.422
C 0.360 -2.394 -0.143
H -1.705 -1.280 1.427
H 0.868 1.822 -0.607
C -1.069 -0.632 0.820
C 1.328 1.378 -1.486
S 0.574 -0.215 -1.870
H 2.399 1.259 -1.334
C -0.973 0.718 1.457
H -1.522 -0.545 -0.173
C 1.064 -1.120 -0.427
H 2.123 -1.050 -0.214
H -1.388 2.785 1.407
H 0.910 -3.253 0.213
H -1.936 1.807 -0.064
C -1.456 1.830 0.906
H -0.502 -2.612 -0.765
H 1.163 2.019 -2.348
N 0.241 -1.272 0.780

Structure: C=CC[N@@]1C[C@H]1SC

29
C13H14N2
H -0.582 -4.370 1.932
H 0.458 -2.506 -1.008
C -0.497 -1.997 2.894
H -1.077 -2.696 3.492
C 0.223 0.976 -1.154
C -0.808 3.152 -1.409
H -1.287 1.436 -2.601
C -0.160 5.013 0.047
H 1.702 0.832 0.393
H -1.511 3.805 -1.905
H 0.892 -3.797 1.123
H 0.836 0.138 -3.593
H -0.616 -3.988 0.209
C -0.306 -1.354 0.591
H 1.489 3.198 1.090
C 0.682 -0.672 -2.894
C 0.203 -1.518 -0.650
C 0.881 2.806 0.287
H -0.896 -0.997 3.049
C -0.199 -3.694 1.170
N -0.269 6.117 0.381
H 0.542 -2.015 3.246
C -0.027 3.645 -0.364
H 0.797 -1.684 -3.257
N -0.608 -2.348 1.493
C 0.376 -0.431 -1.606
C 0.996 1.482 -0.106
H -0.554 -0.361 0.945
C -0.679 1.826 -1.797

Structure: C=C(/C=C/N(C)C)c1ccc(C#N)cc1